# Calculated enthalpies of homolysis of NC(=O)c1cnc(C=O)cn1 (gas phase, 298.15 K, some bonds left out, ±2 kJ/mol)

bond: radicals formed, enthalpy of homolysis (kJ/mol)
C-H: NC(=O)c1[c]nc(C=O)cn1 + [H], 462.8
C-H: NC(=O)c1cnc(C=O)[c]n1 + [H], 460.1
C-N: [NH2] + O=[C]c1cnc(C=O)cn1, 442.0
C-C: N[C]=O + O=Cc1cn[c]cn1, 414.5
C-H: NC(=O)c1cnc([C]=O)cn1 + [H], 391.4
C-C: NC(=O)c1cn[c]cn1 + [CH]=O, 388.8